## Isomers of C7H17N3O3S2, computed (gas phase, 298.15 K, from a machine-learned potential, ±0.2 kcal/mol)

isomer: enthalpy above the lowest of these (kcal/mol)
NCCO[C@H]1CS[C@@](CN)(S(N)(=O)=O)C1: 0.7
NCCO[C@H]1CS[C@](CN)(S(N)(=O)=O)C1: 0.0